## Heats of reaction, computed (gas phase, 298.15 K, ±0.5 kcal/mol)

reaction: type, reaction enthalpy (kcal/mol)
ethane (CC) + CC(C)C=C=O -> CC(C)(C)C=C=O + methane (C): reverse of the exchange of groups with methane, -5.3
ketene (C=C=O) + propane (CCC) -> CCC=C=O + methane (C): reverse of the exchange of groups with methane, -1.1
methanol (CO) + O=C=CC(=O)O -> COC(=O)C=C=O + water (O): reverse of the hydrolysis of the C(=O)-O bond, -4.9